# Computed conformers (gas phase, atoms numbered as in the SMILES, hydrogens last, ±0.4 kJ/mol)

## COC(=O)N[C@@]1(CN)CC[C@H](N(C)C)[C@@H](NC#N)O1

{"conformer": "1", "shape": "C1-O2-C3-O4 0°; O2-C3-N5-C6 -163°; C3-N5-C6-C7 176°; N5-C6-C7-N8 -52°; C6-C7-N8-H26 172°; hydrogen bond N5-H···N8 2.18 Å", "energy_above_the_lowest_kj_per_mol": 0.00}
{"conformer": "2", "shape": "C1-O2-C3-O4 0°; O2-C3-N5-C6 160°; C3-N5-C6-C7 54°; N5-C6-C7-N8 -102°; C6-C7-N8-H26 66°; N5 on C6 equatorial; C7 on C6 axial; N12 on C11 equatorial; N16 on C15 equatorial; hydrogen bond N8-H···O4 2.12 Å; hydrogen bond N16-H···N12 2.26 Å", "energy_above_the_lowest_kj_per_mol": 4.50}
{"conformer": "3", "shape": "C1-O2-C3-O4 -1°; O2-C3-N5-C6 172°; C3-N5-C6-C7 -59°; N5-C6-C7-N8 -56°; C6-C7-N8-H26 64°", "energy_above_the_lowest_kj_per_mol": 8.20}
{"conformer": "4", "shape": "C1-O2-C3-O4 -1°; O2-C3-N5-C6 178°; C3-N5-C6-C7 -58°; N5-C6-C7-N8 -52°; C6-C7-N8-H26 72°", "energy_above_the_lowest_kj_per_mol": 9.72}
{"conformer": "5", "shape": "C1-O2-C3-O4 1°; O2-C3-N5-C6 -179°; C3-N5-C6-C7 -62°; N5-C6-C7-N8 -168°; C6-C7-N8-H26 -148°", "energy_above_the_lowest_kj_per_mol": 13.60}

## COC(=O)N[C@@]1(CN)CC[C@H](N(C)C)[C@H](NC#N)O1

{"conformer": "1", "shape": "C1-O2-C3-O4 1°; O2-C3-N5-C6 -162°; C3-N5-C6-C7 175°; N5-C6-C7-N8 -53°; C6-C7-N8-H26 -74°; N5 on C6 equatorial; C7 on C6 axial; N12 on C11 equatorial; N16 on C15 axial; hydrogen bond N5-H···N8 2.19 Å; hydrogen bond N16-H···N12 2.17 Å", "energy_above_the_lowest_kj_per_mol": 0.00}
{"conformer": "2", "shape": "C1-O2-C3-O4 0°; O2-C3-N5-C6 163°; C3-N5-C6-C7 -61°; N5-C6-C7-N8 -56°; C6-C7-N8-H26 164°; N5 on C6 equatorial; C7 on C6 axial; N12 on C11 equatorial; N16 on C15 axial; hydrogen bond N16-H···N12 2.13 Å", "energy_above_the_lowest_kj_per_mol": 14.17}
{"conformer": "3", "shape": "C1-O2-C3-O4 -1°; O2-C3-N5-C6 29°; C3-N5-C6-C7 60°; N5-C6-C7-N8 61°; C6-C7-N8-H26 -143°; N5 on C6 axial; C7 on C6 equatorial; N12 on C11 axial; N16 on C15 equatorial", "energy_above_the_lowest_kj_per_mol": 20.02}
{"conformer": "4", "shape": "C1-O2-C3-O4 -1°; O2-C3-N5-C6 161°; C3-N5-C6-C7 53°; N5-C6-C7-N8 -94°; C6-C7-N8-H26 66°; N5 on C6 equatorial; C7 on C6 axial; N12 on C11 equatorial; N16 on C15 axial; hydrogen bond N8-H···O4 2.01 Å; hydrogen bond N16-H···N8 1.83 Å", "energy_above_the_lowest_kj_per_mol": 25.42}
{"conformer": "5", "shape": "C1-O2-C3-O4 179°; O2-C3-N5-C6 -165°; C3-N5-C6-C7 175°; N5-C6-C7-N8 -52°; C6-C7-N8-H26 167°; N5 on C6 equatorial; C7 on C6 axial; N12 on C11 equatorial; N16 on C15 axial; hydrogen bond N5-H···N8 2.12 Å; hydrogen bond N16-H···N12 2.19 Å", "energy_above_the_lowest_kj_per_mol": 25.92}

## C#CCc1cccc(C[C@@H]2CO2)c1

{"conformer": "1", "shape": "C2-C3-C4-C5 -166°; C7-C8-C9-C10 -51°; C8-C9-C10-C11 150°", "energy_above_the_lowest_kj_per_mol": 0.00}
{"conformer": "2", "shape": "C2-C3-C4-C5 -76°; C7-C8-C9-C10 -71°; C8-C9-C10-C11 147°", "energy_above_the_lowest_kj_per_mol": 2.10}
{"conformer": "3", "shape": "C2-C3-C4-C5 83°; C7-C8-C9-C10 -86°; C8-C9-C10-C11 -93°", "energy_above_the_lowest_kj_per_mol": 2.25}
{"conformer": "4", "shape": "C2-C3-C4-C5 -85°; C7-C8-C9-C10 -87°; C8-C9-C10-C11 -94°", "energy_above_the_lowest_kj_per_mol": 2.56}
{"conformer": "5", "shape": "C2-C3-C4-C5 83°; C7-C8-C9-C10 82°; C8-C9-C10-C11 -95°", "energy_above_the_lowest_kj_per_mol": 2.69}

## C=C(C)C[C@@H](OC(C)=O)C(F)F

{"conformer": "1", "shape": "C1-C2-C4-C5 4°; C2-C4-C5-O6 72°; C4-C5-O6-C7 -153°; C5-O6-C7-C8 176°; C4-C5-C10-F11 -53°", "energy_above_the_lowest_kj_per_mol": 0.00}
{"conformer": "2", "shape": "C1-C2-C4-C5 -107°; C2-C4-C5-O6 -63°; C4-C5-O6-C7 -84°; C5-O6-C7-C8 180°; C4-C5-C10-F11 57°", "energy_above_the_lowest_kj_per_mol": 1.12}
{"conformer": "3", "shape": "C1-C2-C4-C5 111°; C2-C4-C5-O6 176°; C4-C5-O6-C7 -87°; C5-O6-C7-C8 -179°; C4-C5-C10-F11 -62°", "energy_above_the_lowest_kj_per_mol": 1.66}
{"conformer": "4", "shape": "C1-C2-C4-C5 -119°; C2-C4-C5-O6 44°; C4-C5-O6-C7 62°; C5-O6-C7-C8 -174°; C4-C5-C10-F11 -176°", "energy_above_the_lowest_kj_per_mol": 2.25}

## C/N=C(/CF)CSC

{"conformer": "1", "shape": "N2-C3-C4-F5 135°; N2-C3-C6-S7 112°; C3-C6-S7-C8 -64°", "energy_above_the_lowest_kj_per_mol": 0.00}
{"conformer": "2", "shape": "N2-C3-C4-F5 -134°; N2-C3-C6-S7 -90°; C3-C6-S7-C8 -168°", "energy_above_the_lowest_kj_per_mol": 2.57}
{"conformer": "3", "shape": "N2-C3-C4-F5 136°; N2-C3-C6-S7 -66°; C3-C6-S7-C8 -62°", "energy_above_the_lowest_kj_per_mol": 2.65}
{"conformer": "4", "shape": "N2-C3-C4-F5 145°; N2-C3-C6-S7 98°; C3-C6-S7-C8 91°", "energy_above_the_lowest_kj_per_mol": 4.78}

## C/N=C(\CF)CSC

{"conformer": "1", "shape": "N2-C3-C4-F5 -166°; N2-C3-C6-S7 -103°; C3-C6-S7-C8 73°", "energy_above_the_lowest_kj_per_mol": 0.00}
{"conformer": "2", "shape": "N2-C3-C4-F5 56°; N2-C3-C6-S7 -113°; C3-C6-S7-C8 60°", "energy_above_the_lowest_kj_per_mol": 2.04}
{"conformer": "3", "shape": "N2-C3-C4-F5 164°; N2-C3-C6-S7 108°; C3-C6-S7-C8 115°", "energy_above_the_lowest_kj_per_mol": 7.65}
{"conformer": "4", "shape": "N2-C3-C4-F5 -165°; N2-C3-C6-S7 -107°; C3-C6-S7-C8 -116°", "energy_above_the_lowest_kj_per_mol": 7.68}